## Bond strengths of N#CN1CCC(Cl)C1 (calculated, gas phase, 298.15 K, ±1.9 kJ/mol)

bond,radicals formed,bond dissociation enthalpy (kJ/mol)
C-Cl,N#CN1C[CH]CC1 + chlorine atom ([Cl]),345.2
C-H,N#CN1[CH]C(Cl)CC1 + hydrogen atom ([H]),377.3
C-H,N#CN1[CH]CC(Cl)C1 + hydrogen atom ([H]),393.6
C-H,N#CN1CC[C](Cl)C1 + hydrogen atom ([H]),409.9
C-H,N#CN1C[CH]C(Cl)C1 + hydrogen atom ([H]),414.5
C-N,[C]#N + ClC1CC[N]C1,447.9